## Reaction enthalpies from bond strengths, calculated (isolated molecules, 298.15 K, bond dissociation enthalpies in kJ/mol, ±1.9 kJ/mol)

Fc1c[nH]c(F)c1 + C -> CF + Fc1ccc[nH]1; broken F-C in Fc1c[nH]c(F)c1 534, C-H in C 438; formed F-C in CF 461, C-H in Fc1ccc[nH]1 500; ΔH 972 - 961 = 11 kJ/mol